Computed conformers (gas phase, atoms numbered as in the SMILES, hydrogens last, machine-learned potential, ±0.004 eV)

O=S(=O)(NC(F)(F)F)[C@H]1CC[C@@H]2CCCC[C@H]21

conformer: shape, energy above the lowest (eV)
- 1: O1-S2-N4-C5 -151°; S2-N4-C5-F6 68°; O1-S2-C9-C10 -53°; C11 on C12 equatorial; C9 on C17 equatorial, 0.000
- 2: O1-S2-N4-C5 151°; S2-N4-C5-F6 172°; O1-S2-C9-C10 -77°; C11 on C12 equatorial; C9 on C17 equatorial, 0.029
- 3: O1-S2-N4-C5 -39°; S2-N4-C5-F6 -169°; O1-S2-C9-C10 168°; C11 on C12 equatorial; C9 on C17 equatorial, 0.034
- 4: O1-S2-N4-C5 3°; S2-N4-C5-F6 58°; O1-S2-C9-C10 46°; C11 on C12 equatorial; C9 on C17 equatorial, 0.094

O=S(=O)(NC(F)(F)F)[C@H]1CC[C@@H]2CCCC[C@@H]21

- 1: O1-S2-N4-C5 -153°; S2-N4-C5-F6 -53°; O1-S2-C9-C10 -46°; C11 on C12 equatorial; C9 on C17 axial, 0.000
- 2: O1-S2-N4-C5 153°; S2-N4-C5-F6 173°; O1-S2-C9-C10 -72°; C11 on C12 axial; C9 on C17 equatorial, 0.025
- 3: O1-S2-N4-C5 0°; S2-N4-C5-F6 60°; O1-S2-C9-C10 -175°; C11 on C12 equatorial; C9 on C17 axial, 0.048
- 4: O1-S2-N4-C5 -4°; S2-N4-C5-F6 -58°; O1-S2-C9-C10 -65°; C11 on C12 equatorial; C9 on C17 axial, 0.049

C=C[C@H](CO)C[C@H]1CO1

- 1: C1-C2-C3-C4 -125°; C2-C3-C4-O5 -70°; C3-C4-O5-H16 -81°; C2-C3-C6-C7 175°; C3-C6-C7-C8 -148°; hydrogen bond O5-H···O9 2.07 Å, 0.000
- 2: C1-C2-C3-C4 -115°; C2-C3-C4-O5 166°; C3-C4-O5-H16 78°; C2-C3-C6-C7 -176°; C3-C6-C7-C8 -152°; hydrogen bond O5-H···O9 1.94 Å, 0.046
- 3: C1-C2-C3-C4 120°; C2-C3-C4-O5 160°; C3-C4-O5-H16 78°; C2-C3-C6-C7 -174°; C3-C6-C7-C8 -152°; hydrogen bond O5-H···O9 1.95 Å, 0.046
- 4: C1-C2-C3-C4 9°; C2-C3-C4-O5 163°; C3-C4-O5-H16 78°; C2-C3-C6-C7 -170°; C3-C6-C7-C8 -152°; hydrogen bond O5-H···O9 1.94 Å, 0.077
- 5: C1-C2-C3-C4 -119°; C2-C3-C4-O5 179°; C3-C4-O5-H16 -177°; C2-C3-C6-C7 -65°; C3-C6-C7-C8 -142°, 0.116

C=C[C@H](CO)C[C@@H]1CO1

- 1: C1-C2-C3-C4 131°; C2-C3-C4-O5 178°; C3-C4-O5-H16 80°; C2-C3-C6-C7 75°; C3-C6-C7-C8 148°; hydrogen bond O5-H···O9 2.05 Å, 0.000
- 2: C1-C2-C3-C4 -128°; C2-C3-C4-O5 -54°; C3-C4-O5-H16 -74°; C2-C3-C6-C7 58°; C3-C6-C7-C8 149°; hydrogen bond O5-H···O9 1.93 Å, 0.033
- 3: C1-C2-C3-C4 -105°; C2-C3-C4-O5 63°; C3-C4-O5-H16 -51°; C2-C3-C6-C7 -62°; C3-C6-C7-C8 -92°, 0.047
- 4: C1-C2-C3-C4 -109°; C2-C3-C4-O5 65°; C3-C4-O5-H16 -53°; C2-C3-C6-C7 62°; C3-C6-C7-C8 147°, 0.078

CC(C)(C)c1ccnnc1OCCC(F)(F)F

- 1: C1-C2-C5-C6 -119°; N9-C10-O11-C12 2°; C10-O11-C12-C13 -79°; O11-C12-C13-C14 -67°; C12-C13-C14-F15 -173°, 0.000
- 2: C1-C2-C5-C6 -2°; N9-C10-O11-C12 1°; C10-O11-C12-C13 176°; O11-C12-C13-C14 73°; C12-C13-C14-F15 173°, 0.023
- 3: C1-C2-C5-C6 -119°; N9-C10-O11-C12 1°; C10-O11-C12-C13 -80°; O11-C12-C13-C14 -169°; C12-C13-C14-F15 -59°, 0.025

C[C@H](CC#N)O[N+](=O)[O-]

- 1: C1-C2-C3-C4 65°; C1-C2-O6-N7 -161°; C2-O6-N7-O8 1°, 0.000
- 2: C1-C2-C3-C4 -54°; C1-C2-O6-N7 -161°; C2-O6-N7-O8 0°, 0.015
- 3: C1-C2-C3-C4 174°; C1-C2-O6-N7 -80°; C2-O6-N7-O8 176°, 0.044
- 4: C1-C2-C3-C4 69°; C1-C2-O6-N7 63°; C2-O6-N7-O8 8°, 0.117
- 5: C1-C2-C3-C4 180°; C1-C2-O6-N7 64°; C2-O6-N7-O8 5°, 0.147